Electron affinities of radicals, computed (isolated molecules, 298.15 K, ±0.5 kcal/mol):

radical	anion	electron affinity (kcal/mol)
N#C[CH]C(=S)CN	N#C[CH-]C(=S)CN	74.7
CC(C)c1csc(CC([O])c2ccccn2)c1	CC(C)c1csc(CC([O-])c2ccccn2)c1	61.9
[NH]c1ccc(CO)o1	[NH-]c1ccc(CO)o1	34.2
Nc1ccc(C[O])o1	Nc1ccc(C[O-])o1	47.0
O=CC1=NC(C(F)(F)F)=C[N]1	O=Cc1nc(C(F)(F)F)c[n-]1	93.1
CN(C=CC1CO1)C[CH]C#N	CN(C=CC1CO1)C[CH-]C#N	46.9
CC(=C[NH])C1CCC1	CC(=C[NH-])C1CCC1	23.2